Bond dissociation enthalpies, calculated (gas phase, 298.15 K, some bonds left out, ±2 kJ/mol)

**COc1ccc(CC(=O)OO[N+](=O)[O-])cc1**

bond	radicals formed	bond dissociation enthalpy (kJ/mol)
N-O	COc1ccc(CC(=O)O[O])cc1 + O=[N+][O-]	120.9
O-O	COc1ccc(CC([O])=O)cc1 + [O][N+](=O)[O-]	126.5
C-O	[CH3] + [O]c1ccc(CC(=O)OO[N+](=O)[O-])cc1	274.9
C-H	COc1ccc([CH]C(=O)OO[N+](=O)[O-])cc1 + [H]	344.0
C-H	[CH2]Oc1ccc(CC(=O)OO[N+](=O)[O-])cc1 + [H]	409.1
C-C	COc1cc[c]cc1 + [CH2]C(=O)OO[N+](=O)[O-]	418.5
C-O	C[O] + O=C(Cc1cc[c]cc1)OO[N+](=O)[O-]	427.9
C-H	COc1[c]cc(CC(=O)OO[N+](=O)[O-])cc1 + [H]	472.2
C-H	COc1c[c]c(CC(=O)OO[N+](=O)[O-])cc1 + [H]	472.2

**CCc1ccc(C(C)C)nc1**

bond	radicals formed	bond dissociation enthalpy (kJ/mol)
C-C	C[CH]c1ccc(CC)cn1 + [CH3]	322.5
C-C	[CH3] + [CH2]c1ccc(C(C)C)nc1	324.9
C-H	CCc1ccc([C](C)C)nc1 + [H]	362.0
C-H	C[CH]c1ccc(C(C)C)nc1 + [H]	365.6
C-C	CCc1cc[c]nc1 + C[CH]C	409.8
C-H	[CH2]Cc1ccc(C(C)C)nc1 + [H]	426.0
C-H	[CH2]C(C)c1ccc(CC)cn1 + [H]	428.1
C-C	[CH2]C + CC(C)c1cc[c]cn1	431.3
C-H	CCc1[c]nc(C(C)C)cc1 + [H]	444.7
C-H	CCc1[c]cc(C(C)C)nc1 + [H]	466.6
C-H	CCc1c[c]c(C(C)C)nc1 + [H]	470.7